Distorted molecules: computed positions (Å), relaxed positions (Å), forces (kcal/mol/Å, ±0.2) and work on the way back, half of force times distance (kcal/mol); atoms in the order of the SMILES, hydrogens last

O=C(O)C[C@H]1C[C@H]1/C=C/c1ccc(F)cc1

atom x y z x0 y0 z0 Fx Fy Fz work
O1 -1.092 -3.236 -0.585 -1.121 -3.185 -0.595 136.0 -127.1 -203.7 -4.2
C2 -1.645 -2.690 0.171 -1.685 -2.665 0.332 -158.6 135.7 276.8 27.2
O3 -1.694 -3.216 1.635 -1.659 -3.182 1.579 24.1 -13.2 -61.0 1.9
C4 -2.514 -1.369 0.237 -2.477 -1.386 0.287 116.3 -7.4 -13.5 1.9
C5 -2.708 -0.864 -1.128 -2.711 -0.893 -1.109 2.8 20.4 13.7 -0.2
C6 -2.845 0.603 -1.297 -2.819 0.589 -1.348 8.0 -36.5 -80.5 2.4
C7 -1.622 -0.164 -1.937 -1.611 -0.156 -1.843 -7.1 30.2 125.8 6.0
C8 -0.299 -0.028 -1.258 -0.273 -0.010 -1.234 24.7 21.4 6.3 0.6
C9 0.168 0.997 -0.482 0.114 0.998 -0.442 -34.6 -12.9 -6.4 0.8
C10 1.459 1.178 0.216 1.428 1.134 0.196 -39.8 -108.4 -69.2 3.7
C11 1.757 2.361 0.688 1.796 2.370 0.736 85.3 66.0 64.9 3.5
C12 3.011 2.564 1.347 3.037 2.562 1.331 -19.2 -52.2 -42.4 0.1
C13 3.938 1.511 1.362 3.910 1.493 1.387 -73.5 34.6 -1.6 0.7
F14 5.050 1.699 1.960 5.114 1.664 1.959 68.4 11.2 31.0 2.0
C15 3.614 0.283 0.910 3.581 0.247 0.881 -20.2 -71.3 -47.3 2.3
C16 2.356 0.106 0.235 2.338 0.074 0.291 45.1 -5.1 44.1 0.9
H17 -1.140 -4.047 1.562 -1.118 -3.981 1.528 -21.6 31.4 6.4 0.7
H18 -3.335 -1.604 0.786 -3.414 -1.544 0.821 -60.2 -12.9 29.3 2.5
H19 -1.903 -0.646 0.851 -1.914 -0.652 0.869 -11.7 -18.7 -12.5 0.0
H20 -3.310 -1.514 -1.671 -3.325 -1.536 -1.723 -26.8 -16.5 -28.2 1.1
H21 -2.753 1.249 -0.492 -2.701 1.228 -0.486 11.7 21.1 30.0 0.2
H22 -3.510 0.912 -2.082 -3.529 0.942 -2.079 -9.8 6.8 2.8 0.2
H23 -1.636 -0.446 -2.909 -1.591 -0.359 -2.906 -0.7 -6.8 -65.5 -0.4
H24 0.386 -0.842 -1.435 0.421 -0.812 -1.462 4.0 -5.5 -4.9 0.1
H25 -0.534 1.790 -0.236 -0.578 1.814 -0.261 -1.7 3.4 -7.4 0.2
H26 1.113 3.175 0.602 1.101 3.197 0.681 -24.8 25.8 -1.8 0.4
H27 3.339 3.474 1.701 3.328 3.517 1.743 7.7 44.0 17.9 1.3
H28 4.352 -0.573 0.978 4.288 -0.565 0.960 -23.6 27.9 -0.7 0.9
H29 2.091 -0.912 -0.069 2.070 -0.902 -0.089 -0.1 14.5 -2.5 0.1

Sum of the work: 56.7 kcal/mol. Energy above the relaxed shape: 57.4 kcal/mol

O=S(=O)(O)OC1CCCC1

atom x y z x0 y0 z0 Fx Fy Fz work
O1 -2.031 0.407 2.083 -2.031 0.407 2.083 5.2 3.5 -14.9 0.0
S2 -0.687 0.144 2.432 -0.687 0.144 2.432 -57.6 5.7 134.9 0.0
O3 -0.316 -0.843 3.372 -0.316 -0.843 3.372 -37.5 -14.0 96.3 0.0
O4 -0.111 1.539 2.909 -0.111 1.539 2.909 -3.2 10.6 -4.1 0.0
O5 0.246 -0.384 1.517 0.160 -0.145 1.156 72.0 33.0 -253.5 46.6
C6 -0.126 0.655 -0.045 -0.126 0.655 -0.045 14.6 -11.3 -14.8 0.0
C7 -1.123 -0.088 -0.913 -1.123 -0.088 -0.913 7.1 -14.8 20.6 0.0
C8 -0.304 -1.237 -1.523 -0.304 -1.237 -1.523 0.0 0.0 -1.4 0.0
C9 1.171 -0.762 -1.502 1.171 -0.762 -1.502 -0.2 0.1 -1.1 0.0
C10 1.150 0.635 -0.862 1.150 0.635 -0.862 1.5 -12.5 17.5 0.0
H11 0.704 1.375 3.400 0.704 1.375 3.400 -1.8 -2.2 -0.9 0.0
H12 -0.445 1.645 0.272 -0.445 1.645 0.272 2.0 -7.1 18.9 0.0
H13 -1.994 -0.412 -0.350 -1.994 -0.412 -0.350 -1.7 0.1 -1.2 0.0
H14 -1.460 0.603 -1.687 -1.460 0.603 -1.687 1.7 4.7 2.4 0.0
H15 -0.417 -2.136 -0.921 -0.417 -2.136 -0.921 -0.4 0.6 0.5 0.0
H16 -0.645 -1.476 -2.528 -0.645 -1.476 -2.528 0.1 0.3 0.1 0.0
H17 1.776 -1.439 -0.904 1.776 -1.439 -0.904 0.0 0.4 0.4 0.0
H18 1.607 -0.733 -2.498 1.607 -0.733 -2.498 0.1 0.1 0.0 0.0
H19 2.027 0.857 -0.260 2.027 0.857 -0.260 1.2 0.7 -1.3 0.0
H20 1.061 1.410 -1.626 1.061 1.410 -1.626 -3.0 2.2 1.6 0.0

Sum of the work: 46.6 kcal/mol. Energy above the relaxed shape: 55.9 kcal/mol

C#C[C@H](O)COC

atom x y z x0 y0 z0 Fx Fy Fz work
C1 0.497 -2.845 -1.853 0.471 -2.785 -1.827 -62.4 116.0 46.2 4.9
C2 -0.042 -1.806 -1.463 -0.015 -1.751 -1.447 20.6 -33.0 -2.2 -0.6
C3 -0.622 -0.537 -0.854 -0.594 -0.511 -0.935 46.7 -45.7 -106.8 4.4
O4 -0.538 0.422 -1.936 -0.502 0.492 -1.929 -6.3 33.7 28.0 1.2
C5 0.168 -0.123 0.279 0.131 -0.073 0.325 -21.2 36.6 41.9 2.3
O6 -0.480 1.063 0.657 -0.473 1.136 0.728 18.7 52.3 60.6 4.1
C7 0.220 1.688 1.883 0.184 1.709 1.837 -77.1 -0.4 -76.4 3.1
H8 0.974 -3.644 -2.201 0.891 -3.694 -2.179 34.5 -62.7 -27.3 -0.2
H9 -1.630 -0.742 -0.713 -1.643 -0.690 -0.678 -41.6 -2.5 26.1 0.7
H10 -0.718 1.316 -1.521 -0.724 1.316 -1.484 6.3 -36.9 -13.5 -0.3
H11 0.105 -0.749 1.123 0.038 -0.838 1.103 -1.8 -36.6 18.8 1.5
H12 1.187 0.085 0.118 1.192 0.082 0.100 32.0 -0.9 -21.6 0.3
H13 0.177 1.027 2.687 0.150 1.040 2.700 -5.7 -22.2 31.5 0.1
H14 -0.288 2.638 2.009 -0.335 2.633 2.079 -5.2 -5.5 9.0 0.5
H15 1.173 1.897 1.586 1.228 1.931 1.602 62.7 7.7 -14.5 1.7

Sum of the work: 23.7 kcal/mol. Energy above the relaxed shape: 24.1 kcal/mol

N/N=C/F

atom x y z x0 y0 z0 Fx Fy Fz work
N1 -1.123 -0.215 0.347 -1.170 -0.135 0.367 -4.9 12.7 54.1 1.2
N2 0.207 0.346 0.543 0.125 0.312 0.625 -110.9 -36.1 74.1 8.2
C3 1.030 0.287 -0.367 0.913 0.340 -0.349 -54.6 -4.7 18.6 3.2
F4 2.083 0.920 -0.025 2.144 0.817 -0.171 82.8 23.4 -29.1 3.4
H5 -1.667 -0.596 1.249 -1.542 -0.489 1.233 58.9 31.1 -59.1 5.8
H6 -1.163 -0.891 -0.380 -1.198 -0.867 -0.332 1.3 -17.4 -12.1 -0.5
H7 0.687 -0.093 -1.280 0.727 0.024 -1.371 27.6 -9.0 -46.6 2.1

Sum of the work: 23.5 kcal/mol. Energy above the relaxed shape: 24.8 kcal/mol

C/C(=C\O)c1ccc(C(F)(F)F)cc1

atom x y z x0 y0 z0 Fx Fy Fz work
C1 0.155 1.857 2.278 0.227 1.883 2.252 157.9 19.5 -66.8 6.8
C2 0.976 0.976 1.237 1.007 0.935 1.384 91.4 6.5 95.3 8.3
C3 2.429 0.800 1.499 2.335 0.796 1.498 -181.1 20.7 -32.2 8.5
O4 3.173 1.411 2.365 3.142 1.432 2.387 8.3 54.0 63.3 1.1
C5 0.146 0.227 0.289 0.286 0.184 0.339 205.4 -90.3 81.5 18.4
C6 0.690 -1.090 -0.069 0.714 -1.077 -0.094 -73.1 -9.0 -94.9 0.3
C7 0.131 -1.770 -1.220 0.044 -1.755 -1.101 -30.4 -5.7 45.0 4.0
C8 -1.184 -1.248 -1.771 -1.082 -1.187 -1.688 165.1 133.0 156.9 19.0
C9 -1.758 -1.927 -2.750 -1.843 -1.930 -2.743 -233.0 55.4 -67.1 9.6
F10 -2.327 -1.124 -3.834 -2.337 -1.106 -3.675 12.2 -0.1 43.0 3.4
F11 -1.214 -2.776 -3.376 -1.081 -2.832 -3.372 109.3 -144.1 -74.4 11.2
F12 -2.916 -2.478 -2.166 -2.888 -2.597 -2.229 4.4 -3.6 -13.4 0.7
C13 -1.609 0.026 -1.287 -1.539 0.052 -1.256 149.7 -62.0 74.4 5.6
C14 -0.823 0.832 -0.216 -0.861 0.727 -0.251 -60.4 -327.3 -229.3 22.3
H15 0.627 2.016 3.210 0.709 2.051 3.217 17.2 -4.1 24.2 0.7
H16 -0.698 1.457 2.412 -0.762 1.480 2.465 -140.2 -59.1 20.8 4.4
H17 0.130 2.792 1.816 0.092 2.857 1.778 -17.4 41.1 -11.7 1.9
H18 2.967 0.181 0.913 2.908 0.152 0.849 38.2 -45.1 -45.3 1.0
H19 2.657 2.040 2.944 2.613 2.017 2.936 15.9 -26.1 -24.1 0.0
H20 1.471 -1.620 0.398 1.565 -1.545 0.378 19.5 4.2 19.8 0.9
H21 0.458 -2.876 -1.457 0.390 -2.725 -1.424 -12.5 58.7 6.2 5.0
H22 -2.413 0.389 -1.671 -2.415 0.492 -1.710 -114.9 57.3 -53.8 4.1
H23 -1.159 1.597 -0.031 -1.220 1.696 0.063 -131.5 326.1 82.7 24.0

Sum of the work: 161.0 kcal/mol. Energy above the relaxed shape: 150.5 kcal/mol